# Geometry and vibrations (calculated, gas phase, Å, at the energy minimum)

## c1c[nH]c(O[C@@H]2CNC[C@@H]3NCCC[C@@H]32)n1, C11H18N4O

Harmonic vibrations (cm^-1): 46, 50, 71, 137, 172, 180, 206, 266, 285, 302, 334, 352, 383, 401, 456, 466, 495, 527, 583, 601, 634, 650, 694, 742, 754, 772, 792, 821, 859, 869, 885, 908, 925, 947, 981, 981, 1007, 1016, 1032, 1053, 1067, 1081, 1086, 1125, 1134, 1159, 1170, 1178, 1186, 1192, 1204, 1209, 1251, 1292, 1298, 1311, 1322, 1330, 1344, 1348, 1365, 1379, 1388, 1391, 1399, 1408, 1422, 1426, 1486, 1486, 1493, 1498, 1503, 1509, 1518, 1522, 1557, 1612, 2958, 3006, 3029, 3037, 3038, 3042, 3048, 3059, 3080, 3086, 3088, 3099, 3121, 3266, 3294, 3508, 3526, 3687
Zero-point energy: 8.137 eV
Entropy at 298.15 K (vibrations below 60 cm^-1 counted as 60): 479.7 J/(mol K)
Rotational constants (GHz): 1.272, 0.292, 0.256

34
C11H18N4O
C -2.4874 3.4065 -2.2862
C -2.3656 2.8322 -3.5125
N -1.6458 1.6671 -3.2976
C -1.3872 1.6142 -1.9696
O -0.7066 0.5665 -1.4953
C -0.4487 0.6000 -0.0770
C 0.7351 1.5080 0.2340
N 1.0681 1.4987 1.6529
C 1.3019 0.1446 2.1432
C 0.1372 -0.8180 1.8712
N 0.3501 -2.1884 2.3289
C 1.3877 -2.9148 1.6012
C 1.0049 -2.9949 0.1339
C 0.8142 -1.5950 -0.4392
C -0.2278 -0.8335 0.3809
N -1.8668 2.6340 -1.3133
H -2.9791 4.3276 -2.0318
H -2.7056 3.1232 -4.4881
H -1.3719 0.9780 -3.9720
H -1.3345 1.0096 0.4142
H 1.6096 1.1783 -0.3308
H 0.5003 2.5249 -0.0732
H 0.3128 1.9256 2.1759
H 2.2173 -0.2213 1.6744
H 1.4905 0.1890 3.2174
H -0.7287 -0.4328 2.4208
H 0.5513 -2.1895 3.3202
H 2.3813 -2.4526 1.6858
H 1.4588 -3.9132 2.0321
H 1.7737 -3.5337 -0.4216
H 0.0725 -3.5566 0.0455
H 1.7727 -1.0701 -0.4301
H 0.4918 -1.6430 -1.4787
H -1.1758 -1.3706 0.2844

## FC1CCNCC1, C5H10FN

Harmonic vibrations (cm^-1): 154, 215, 318, 398, 398, 500, 506, 685, 799, 810, 837, 903, 910, 968, 1016, 1065, 1073, 1106, 1152, 1166, 1190, 1219, 1268, 1327, 1360, 1377, 1378, 1397, 1401, 1437, 1465, 1478, 1490, 1508, 1518, 2971, 2974, 3050, 3050, 3075, 3090, 3092, 3105, 3108, 3538
Zero-point energy: 4.144 eV
Entropy at 298.15 K (vibrations below 60 cm^-1 counted as 60): 327.0 J/(mol K)
Rotational constants (GHz): 3.766, 2.688, 2.040

17
C5H10FN
F 1.4505 -0.4925 -1.4537
C 0.1306 -0.8040 -1.0960
C 0.1458 -1.3933 0.2992
C 0.5272 -0.3409 1.3286
N -0.3964 0.7848 1.2230
C -0.2727 1.4421 -0.0747
C -0.6895 0.4675 -1.1650
H -0.2160 -1.5346 -1.8272
H 0.8405 -2.2325 0.3281
H -0.8551 -1.7668 0.5225
H 1.5701 -0.0386 1.1623
H 0.4550 -0.7595 2.3314
H -0.2058 1.4499 1.9597
H 0.7533 1.7821 -0.2711
H -0.9240 2.3148 -0.0882
H -0.5739 0.9171 -2.1511
H -1.7397 0.2043 -1.0278

## CC(=O)[C@@H]1C[C@](F)(C(F)(F)F)O[C@@H]1C(C)C, C10H14F4O2

Harmonic vibrations (cm^-1): 49, 65, 67, 79, 96, 119, 148, 174, 193, 208, 232, 239, 255, 271, 289, 348, 364, 371, 401, 444, 478, 502, 532, 568, 594, 611, 643, 700, 753, 787, 822, 884, 927, 937, 947, 968, 980, 984, 1012, 1038, 1078, 1107, 1138, 1149, 1157, 1198, 1213, 1222, 1228, 1234, 1257, 1289, 1312, 1337, 1344, 1386, 1394, 1398, 1408, 1412, 1428, 1434, 1473, 1485, 1491, 1501, 1505, 1519, 1530, 1777, 3018, 3037, 3041, 3048, 3051, 3064, 3106, 3110, 3113, 3122, 3125, 3143, 3165, 3168
Zero-point energy: 6.434 eV
Entropy at 298.15 K (vibrations below 60 cm^-1 counted as 60): 534.4 J/(mol K)
Rotational constants (GHz): 0.803, 0.387, 0.337

30
C10H14F4O2
C 1.8559 -2.0395 1.8031
C 1.8201 -1.1426 0.5940
O 2.7607 -0.4506 0.2773
C 0.5474 -1.1908 -0.2288
C 0.6595 -0.5865 -1.6205
C -0.7999 -0.3265 -1.9169
F -1.3832 -1.4920 -2.3867
C -1.0823 0.7299 -2.9865
F -0.5359 0.3632 -4.1458
F -2.3835 0.9006 -3.1737
F -0.5529 1.9029 -2.6386
O -1.3988 0.0568 -0.7481
C -0.6562 -0.4344 0.3932
C -0.3666 0.7324 1.3342
C 0.3979 1.8787 0.6807
C -1.6815 1.2383 1.9206
H 0.9299 -1.9651 2.3732
H 2.7078 -1.7920 2.4283
H 1.9428 -3.0737 1.4658
H 0.2565 -2.2399 -0.3157
H 1.2153 0.3476 -1.5924
H 1.1056 -1.2504 -2.3541
H -1.3065 -1.1406 0.9117
H 0.2370 0.3255 2.1529
H 0.5653 2.6675 1.4132
H -0.1826 2.3008 -0.1378
H 1.3691 1.5699 0.3002
H -2.3208 1.6282 1.1292
H -1.4977 2.0397 2.6346
H -2.2225 0.4426 2.4333

## CC(=O)[C@@H]1C[C@](F)(C(F)(F)F)O[C@H]1C(C)C, C10H14F4O2

Harmonic vibrations (cm^-1): 32, 41, 59, 69, 76, 112, 136, 143, 192, 222, 224, 233, 252, 281, 307, 345, 349, 366, 388, 455, 460, 495, 526, 574, 590, 599, 614, 633, 750, 824, 855, 898, 924, 936, 941, 968, 986, 1001, 1022, 1031, 1082, 1104, 1130, 1168, 1173, 1199, 1204, 1217, 1230, 1245, 1260, 1301, 1305, 1337, 1352, 1366, 1390, 1408, 1409, 1418, 1425, 1436, 1471, 1483, 1492, 1495, 1501, 1513, 1522, 1778, 3026, 3032, 3036, 3039, 3059, 3070, 3081, 3104, 3107, 3108, 3118, 3137, 3155, 3166
Zero-point energy: 6.420 eV
Entropy at 298.15 K (vibrations below 60 cm^-1 counted as 60): 543.2 J/(mol K)
Rotational constants (GHz): 0.757, 0.374, 0.301

30
C10H14F4O2
C -1.5718 0.7014 -2.8642
C -1.4417 -0.0747 -1.5828
O -2.3401 -0.7534 -1.1396
C -0.0939 0.0020 -0.8852
C 0.7748 -1.2092 -1.2488
C 1.7263 -1.2214 -0.0718
F 2.7623 -0.3349 -0.3182
C 2.3955 -2.5670 0.2130
F 3.2089 -2.4956 1.2563
F 3.1050 -2.9601 -0.8466
F 1.4767 -3.4997 0.4578
O 1.0232 -0.8320 1.0293
C -0.1682 -0.0974 0.6379
C -0.2027 1.2318 1.3683
C -1.4295 2.0320 0.9443
C -0.1941 1.0147 2.8757
H -0.7305 0.4826 -3.5228
H -2.5087 0.4607 -3.3556
H -1.5334 1.7694 -2.6432
H 0.4257 0.9174 -1.1758
H 1.3010 -1.1237 -2.1947
H 0.1737 -2.1183 -1.2362
H -1.0270 -0.7090 0.9224
H 0.7013 1.7787 1.0833
H -2.3447 1.4766 1.1549
H -1.4185 2.2727 -0.1196
H -1.4726 2.9721 1.4920
H 0.6722 0.4347 3.1848
H -0.1760 1.9702 3.3985
H -1.0932 0.4794 3.1866

## NC(=O)NNc1oncc1[C@@H](O)c1ccccc1, C11H12N4O3

Harmonic vibrations (cm^-1): 42, 58, 75, 79, 108, 132, 158, 184, 210, 250, 275, 319, 330, 378, 412, 423, 462, 484, 504, 523, 550, 586, 613, 625, 634, 642, 665, 709, 731, 737, 761, 789, 809, 850, 867, 869, 910, 911, 940, 946, 979, 997, 1011, 1017, 1050, 1067, 1110, 1135, 1174, 1179, 1204, 1207, 1211, 1240, 1275, 1279, 1315, 1340, 1357, 1424, 1431, 1449, 1482, 1483, 1514, 1530, 1549, 1622, 1629, 1650, 1682, 1769, 3025, 3179, 3187, 3195, 3203, 3210, 3237, 3538, 3548, 3584, 3648, 3705
Zero-point energy: 6.396 eV
Entropy at 298.15 K (vibrations below 60 cm^-1 counted as 60): 515.1 J/(mol K)
Rotational constants (GHz): 0.649, 0.384, 0.328

30
C11H12N4O3
N 0.6180 2.3422 0.6573
C -0.6987 2.1185 0.4425
O -1.3131 2.4729 -0.5526
N -1.3859 1.4931 1.4755
N -0.6931 0.6163 2.3159
C -0.9068 -0.7311 2.0499
O -0.9015 -1.5107 3.1363
N -1.0892 -2.8449 2.7329
C -1.2175 -2.7767 1.4361
C -1.1099 -1.4585 0.9125
C -1.1411 -1.0923 -0.5478
O -2.2380 -0.2601 -0.8894
C 0.1904 -0.5466 -1.0479
C 1.3873 -0.8404 -0.3935
C 2.5967 -0.3422 -0.8670
C 2.6248 0.4600 -2.0021
C 1.4376 0.7444 -2.6693
C 0.2308 0.2372 -2.2013
H 1.0679 1.7797 1.3586
H 1.1466 2.5448 -0.1734
H -2.3000 1.1745 1.1803
H -0.8651 0.8301 3.2887
H -1.3803 -3.6887 0.8838
H -1.3261 -2.0308 -1.0784
H -1.9511 0.6642 -0.9458
H 1.3772 -1.4551 0.4961
H 3.5139 -0.5798 -0.3465
H 3.5629 0.8529 -2.3682
H 1.4485 1.3600 -3.5578
H -0.6854 0.4671 -2.7257

## C=C[C@@H]1CC[C@@H]1[N+](=O)[O-], C6H9NO2

Harmonic vibrations (cm^-1): 42, 63, 115, 175, 263, 306, 358, 385, 493, 591, 668, 731, 786, 810, 851, 912, 944, 947, 948, 1014, 1016, 1032, 1074, 1126, 1176, 1227, 1244, 1258, 1269, 1280, 1324, 1340, 1353, 1410, 1470, 1492, 1509, 1606, 1695, 3081, 3097, 3105, 3138, 3141, 3147, 3154, 3163, 3244
Zero-point energy: 4.003 eV
Entropy at 298.15 K (vibrations below 60 cm^-1 counted as 60): 386.7 J/(mol K)
Rotational constants (GHz): 2.046, 1.609, 1.131

18
C6H9NO2
C 1.5718 -0.3795 -2.0401
C 0.4969 -0.1100 -1.3018
C 0.2479 -0.7155 0.0368
C -1.2282 -1.1625 0.2420
C -1.5250 0.2050 0.9011
C -0.0264 0.3291 1.1558
N 0.6357 1.6485 0.9708
O 0.0096 2.5463 0.4292
O 1.7983 1.7221 1.3400
H 1.7168 0.0778 -3.0075
H 2.3334 -1.0640 -1.6911
H -0.2458 0.5893 -1.6719
H 1.0231 -1.4398 0.2747
H -1.2979 -1.9821 0.9535
H -1.7830 -1.4148 -0.6574
H -1.8461 0.9441 0.1723
H -2.1798 0.2353 1.7666
H 0.2990 -0.0294 2.1270